Deprotonation enthalpies, computed (isolated molecules, 298.15 K, machine-learned potential, ±0.6 kcal/mol):

CC(=O)OC1CCN(C(=O)O)C(=O)C1:

ion formed	atom	deprotonation enthalpy (kcal/mol)
CC(=O)OC1[CH-]C(=O)N(C(=O)O)CC1	C	337.7
CC(=O)OC1CCN(C(=O)[O-])C(=O)C1	O	341.9
[CH2-]C(=O)OC1CCN(C(=O)O)C(=O)C1	C	358.4

O=C(O)c1cccc(S(=O)(=O)c2nnno2)c1:

ion formed	atom	deprotonation enthalpy (kcal/mol)
O=C([O-])c1cccc(S(=O)(=O)c2nnno2)c1	O	325.7

C=C(OC)C1CCCCC1N=C(C(C)=O)c1nnsn1:

ion formed	atom	deprotonation enthalpy (kcal/mol)
C=C(OC)C1CCCCC1N=C(C([CH2-])=O)c1nnsn1	C	352.4